Distorted molecules: calculated positions (Å) and forces (eV/Å, ±0.009); atoms in the order of the SMILES, hydrogens last

## CP(C)/C=C\C=C/C(N)=O

Energy above the relaxed shape: 0.324 eV

C1: at (-2.787, -1.961, -0.590); force (0.612, 1.403, -0.873)
P2: at (-2.049, -0.645, 0.480); force (0.509, 0.324, -0.149)
C3: at (-3.345, 0.639, 0.368); force (-1.175, -0.251, -0.467)
C4: at (-0.900, 0.126, -0.733); force (1.008, -0.648, 0.723)
C5: at (0.440, 0.326, -0.575); force (-0.783, -0.032, 0.126)
C6: at (1.153, 0.046, 0.674); force (-3.188, -0.483, -1.209)
C7: at (2.414, 0.222, 0.896); force (3.873, 0.165, 1.904)
C8: at (3.452, 0.757, -0.027); force (-2.102, 0.543, -2.656)
N9: at (4.667, 0.856, 0.503); force (1.818, 0.580, -0.603)
O10: at (3.201, 1.112, -1.214); force (0.777, -0.672, 2.397)
H11: at (-3.121, -1.540, -1.562); force (0.193, -0.280, 0.495)
H12: at (-3.631, -2.344, -0.071); force (-0.668, -0.628, 0.398)
H13: at (-2.018, -2.703, -0.761); force (-0.094, -0.312, 0.006)
H14: at (-3.645, 0.853, -0.683); force (0.178, -0.232, 0.563)
H15: at (-3.020, 1.574, 0.800); force (0.172, 0.110, 0.244)
H16: at (-4.244, 0.286, 0.919); force (0.502, 0.289, -0.317)
H17: at (-1.317, 0.333, -1.696); force (-0.267, 0.255, -0.578)
H18: at (1.022, 0.728, -1.393); force (-0.008, 0.030, 0.048)
H19: at (0.534, -0.392, 1.443); force (-0.005, 0.041, 0.253)
H20: at (2.827, -0.041, 1.910); force (-0.563, 0.208, -1.046)
H21: at (5.426, 1.183, -0.087); force (-0.513, -0.101, 0.084)
H22: at (4.945, 0.524, 1.392); force (-0.275, -0.307, 0.656)

Bond to hydrogen, length, relaxed length, force on H away from its neighbour:
C1–H11 1.111 1.091 -0.597
C1–H12 1.062 1.089 0.952
C1–H13 1.082 1.089 0.146
C3–H14 1.114 1.091 -0.624
C3–H15 1.080 1.089 0.245
C3–H16 1.112 1.091 -0.655
C4–H17 1.070 1.088 0.674
C5–H18 1.081 1.080 -0.029
C6–H19 1.080 1.084 0.166
C7–H20 1.126 1.083 -1.197
N9–H21 1.015 1.003 -0.465
N9–H22 0.989 1.000 0.616

## C/N=C(\CC#N)CC(=O)OC

Energy above the relaxed shape: 0.254 eV

C1: at (-1.476, -2.118, 2.125); force (0.268, -0.763, 0.215)
N2: at (-1.374, -1.634, 0.749); force (-0.053, -0.053, 0.155)
C3: at (-0.868, -0.487, 0.532); force (-0.224, -0.221, 1.701)
C4: at (-0.368, 0.425, 1.670); force (-0.388, -0.660, 0.351)
C5: at (-0.269, 1.809, 1.279); force (0.534, 3.331, -1.034)
N6: at (-0.177, 2.936, 0.926); force (-0.301, -2.810, 0.876)
C7: at (-0.742, -0.004, -0.840); force (1.027, -1.202, -0.928)
C8: at (0.710, 0.255, -1.211); force (-0.096, -0.404, 1.288)
O9: at (1.657, 0.070, -0.468); force (-0.576, 0.107, -0.655)
O10: at (0.770, 0.717, -2.437); force (1.851, 0.463, -1.030)
C11: at (2.165, 0.981, -2.874); force (-1.183, 0.729, -0.762)
H12: at (-1.857, -3.176, 2.126); force (0.470, 1.159, -0.038)
H13: at (-2.142, -1.513, 2.745); force (-0.152, 0.004, -0.211)
H14: at (-0.490, -2.079, 2.633); force (-0.413, -0.236, -0.286)
H15: at (-1.039, 0.377, 2.540); force (0.067, -0.095, -0.336)
H16: at (0.602, 0.062, 2.019); force (0.018, 0.103, -0.169)
H17: at (-1.146, -0.770, -1.508); force (0.103, 0.145, 0.036)
H18: at (-1.264, 0.888, -1.018); force (-0.822, 1.299, -0.151)
H19: at (2.099, 1.277, -3.929); force (-0.247, -0.006, 0.468)
H20: at (2.620, 1.775, -2.294); force (-0.207, -0.013, 0.177)
H21: at (2.759, 0.105, -2.822); force (0.325, -0.875, 0.334)

Bond to hydrogen, length, relaxed length, force on H away from its neighbour:
C1–H12 1.125 1.085 -1.250
C1–H13 1.093 1.092 -0.025
C1–H14 1.110 1.092 -0.506
C4–H15 1.100 1.089 -0.303
C4–H16 1.093 1.090 -0.072
C7–H17 1.094 1.088 -0.162
C7–H18 1.049 1.091 1.540
C11–H19 1.098 1.083 -0.437
C11–H20 1.083 1.086 -0.002
C11–H21 1.060 1.088 0.922

## CC(=O)N/C=C(/CCO)C1CC1

Energy above the relaxed shape: 0.548 eV

C1: at (0.295, 2.933, -2.985); force (0.207, -4.122, 1.632)
C2: at (-0.701, 1.938, -2.290); force (1.441, 0.488, 0.010)
O3: at (-1.868, 1.891, -2.573); force (-0.797, 0.001, -0.239)
N4: at (-0.141, 1.111, -1.329); force (-0.920, 0.568, -0.675)
C5: at (-0.905, 0.219, -0.591); force (1.405, -0.320, 0.569)
C6: at (-0.400, -0.578, 0.369); force (0.155, 0.363, -0.458)
C7: at (-1.277, -1.504, 1.116); force (-1.555, 0.640, 0.942)
C8: at (-1.248, -1.239, 2.633); force (1.527, -2.423, 0.736)
O9: at (-1.448, 0.090, 3.011); force (-1.704, 0.378, -0.861)
C10: at (1.033, -0.533, 0.773); force (0.612, -0.054, 0.136)
C11: at (1.863, -1.811, 0.771); force (0.102, 2.030, 0.195)
C12: at (2.121, -0.753, -0.257); force (0.890, 0.534, 0.774)
H13: at (1.232, 2.887, -2.443); force (0.220, 0.392, -0.120)
H14: at (0.427, 2.565, -3.974); force (0.170, -0.111, -0.843)
H15: at (-0.146, 3.840, -2.980); force (-1.169, 2.962, -0.025)
H16: at (0.809, 1.224, -1.099); force (0.966, 0.080, 0.229)
H17: at (-1.916, 0.228, -0.859); force (-1.282, -0.115, -0.321)
H18: at (-2.337, -1.423, 0.810); force (0.399, 0.190, -0.210)
H19: at (-1.038, -2.539, 0.965); force (0.426, -0.651, -0.079)
H20: at (-1.959, -1.982, 3.138); force (0.699, 1.099, -0.512)
H21: at (-0.197, -1.540, 2.994); force (-1.478, 0.599, -0.309)
H22: at (-2.304, 0.342, 2.574); force (1.296, -0.037, 0.773)
H23: at (1.307, 0.154, 1.591); force (-0.334, -0.289, -0.490)
H24: at (2.554, -1.958, 1.564); force (0.468, 0.012, 0.400)
H25: at (1.399, -2.659, 0.432); force (-1.076, -1.917, -0.704)
H26: at (3.048, -0.184, -0.137); force (-0.377, -0.138, -0.094)
H27: at (1.859, -0.951, -1.270); force (-0.293, -0.158, -0.458)

Bond to hydrogen, length, relaxed length, force on H away from its neighbour:
C1–H13 1.083 1.088 0.114
C1–H14 1.063 1.089 0.843
C1–H15 1.009 1.087 3.175
N4–H16 0.984 1.004 0.995
C5–H17 1.046 1.080 1.320
C7–H18 1.106 1.093 -0.310
C7–H19 1.073 1.094 0.734
C8–H20 1.146 1.094 -1.372
C8–H21 1.151 1.088 -1.603
O9–H22 0.994 0.959 -1.466
C10–H23 1.103 1.085 -0.626
C11–H24 1.062 1.079 0.602
C11–H25 1.024 1.080 2.307
C12–H26 1.094 1.080 -0.401
C12–H27 1.065 1.081 0.537